# Conformers (calculated, gas phase, atoms numbered as in the SMILES, hydrogens last, ±0.4 kJ/mol)

## COc1cc([C@H](O)[C@H]2CC[C@H]3CCC[C@@H]32)c2c[nH]nc2c1

| conformer | shape | energy above the lowest (kJ/mol) |
| --- | --- | --- |
| 1 | C1-O2-C3-C4 -179°; C4-C5-C6-O7 -133°; C5-C6-O7-H27 55°; C5-C6-C8-C9 -173° | 0.0 |
| 2 | C1-O2-C3-C4 179°; C4-C5-C6-O7 -133°; C5-C6-O7-H27 -178°; C5-C6-C8-C9 -175° | 5.7 |
| 3 | C1-O2-C3-C4 179°; C4-C5-C6-O7 19°; C5-C6-O7-H27 54°; C5-C6-C8-C9 67° | 8.1 |

## COc1cc([C@H](O)N(C)C)c(OC(F)(F)F)cc1C(F)(F)F

| conformer | shape | energy above the lowest (kJ/mol) |
| --- | --- | --- |
| 1 | C1-O2-C3-C4 0°; C4-C5-C6-O7 32°; C5-C6-O7-H28 -171°; C5-C6-N8-C9 -77°; C5-C11-O12-C13 102° | 0.0 |
| 2 | C1-O2-C3-C4 0°; C4-C5-C6-O7 33°; C5-C6-O7-H28 -171°; C5-C6-N8-C9 52°; C5-C11-O12-C13 -179° | 5.2 |
| 3 | C1-O2-C3-C4 1°; C4-C5-C6-O7 15°; C5-C6-O7-H28 85°; C5-C6-N8-C9 -169°; C5-C11-O12-C13 -119° | 5.5 |
| 4 | C1-O2-C3-C4 0°; C4-C5-C6-O7 -122°; C5-C6-O7-H28 -66°; C5-C6-N8-C9 -176°; C5-C11-O12-C13 118° | 5.7 |

## COc1cc(C)c(O)[nH]1

| conformer | shape | energy above the lowest (kJ/mol) |
| --- | --- | --- |
| 1 | C1-O2-C3-C4 -1°; C5-C7-O8-H17 8° | 0.0 |
| 2 | C1-O2-C3-C4 0°; C5-C7-O8-H17 1° | 2.2 |
| 3 | C1-O2-C3-C4 -84°; C5-C7-O8-H17 -12° | 9.5 |
| 4 | C1-O2-C3-C4 -180°; C5-C7-O8-H17 -3° | 19.9 |

## COc1cc(C)c2cc(P(C)C)cnc2c1

| conformer | shape | energy above the lowest (kJ/mol) |
| --- | --- | --- |
| 1 | C1-O2-C3-C4 -180°; C8-C9-P10-C11 -129° | 0.0 |
| 2 | C1-O2-C3-C4 180°; C8-C9-P10-C11 -10° | 1.3 |
| 3 | C1-O2-C3-C4 0°; C8-C9-P10-C11 -129° | 10.2 |

## COc1cc(C)cc([C@H](c2cc(C(N)=O)[nH]c2CN)[N+](=O)[O-])c1N

| conformer | shape | energy above the lowest (kJ/mol) |
| --- | --- | --- |
| 1 | C1-O2-C3-C4 2°; C7-C8-C9-C10 116°; C8-C9-C10-C11 140°; C11-C12-C13-N14 2°; C12-C13-N14-H35 171° | 0.0 |
| 2 | C1-O2-C3-C4 -2°; C7-C8-C9-C10 -132°; C8-C9-C10-C11 -151°; C11-C12-C13-N14 0°; C12-C13-N14-H35 14°; hydrogen bond N24-H···O21 2.13 Å | 1.4 |
| 3 | C1-O2-C3-C4 -1°; C7-C8-C9-C10 -122°; C8-C9-C10-C11 6°; C11-C12-C13-N14 -3°; C12-C13-N14-H35 -16°; hydrogen bond N24-H···O22 2.06 Å | 7.5 |
| 4 | C1-O2-C3-C4 1°; C7-C8-C9-C10 -132°; C8-C9-C10-C11 -153°; C11-C12-C13-N14 0°; C12-C13-N14-H35 -178°; hydrogen bond N24-H···O22 2.12 Å | 8.0 |
| 5 | C1-O2-C3-C4 -89°; C7-C8-C9-C10 25°; C8-C9-C10-C11 -79°; C11-C12-C13-N14 -1°; C12-C13-N14-H35 -14°; hydrogen bond N24-H···O21 2.13 Å | 16.0 |

## COc1cc(C)cc(NS(=O)(=O)c2ccc(C=O)cn2)n1

| conformer | shape | energy above the lowest (kJ/mol) |
| --- | --- | --- |
| 1 | C1-O2-C3-C4 180°; C7-C8-N9-S10 -39°; C8-N9-S10-O11 -169°; N9-S10-C13-C14 133°; C15-C16-C17-O18 0° | 0.0 |
| 2 | C1-O2-C3-C4 180°; C7-C8-N9-S10 37°; C8-N9-S10-O11 168°; N9-S10-C13-C14 -128°; C15-C16-C17-O18 1° | 0.1 |
| 3 | C1-O2-C3-C4 180°; C7-C8-N9-S10 -40°; C8-N9-S10-O11 60°; N9-S10-C13-C14 128°; C15-C16-C17-O18 -180° | 2.1 |
| 4 | C1-O2-C3-C4 179°; C7-C8-N9-S10 -46°; C8-N9-S10-O11 48°; N9-S10-C13-C14 -122°; C15-C16-C17-O18 179° | 7.8 |
| 5 | C1-O2-C3-C4 179°; C7-C8-N9-S10 179°; C8-N9-S10-O11 -58°; N9-S10-C13-C14 -142°; C15-C16-C17-O18 179° | 7.9 |